Conformers of CS(=O)(=O)[C@@H]1C[C@@H](S)C[C@@H]2C[C@@H](O)[C@@H](S[C@@H]3CCCN3)C[C@H]21 (calculated, isolated molecules, atoms numbered as in the SMILES, hydrogens last, ±0.004 eV)

conformer  shape                                                                                                                                                                                                                                                                            energy above the lowest (eV)
1          C1-S2-C5-C6 -47°; C6-C7-S8-H30 -68°; C11-C12-O13-H37 164°; C12-C14-S15-C16 -66°; C14-S15-C16-C17 -71°; S2 on C5 equatorial; S8 on C7 axial; C11 on C10 equatorial; C21 on C22 equatorial; C9 on C10 equatorial; O13 on C12 axial; S15 on C14 equatorial; C5 on C22 equatorial    0.000
2          C1-S2-C5-C6 -145°; C6-C7-S8-H30 172°; C11-C12-O13-H37 -179°; C12-C14-S15-C16 -108°; C14-S15-C16-C17 60°; S2 on C5 equatorial; S8 on C7 axial; C11 on C10 equatorial; C21 on C22 equatorial; C9 on C10 equatorial; O13 on C12 axial; S15 on C14 equatorial; C5 on C22 equatorial  0.067
3          C1-S2-C5-C6 -147°; C6-C7-S8-H30 79°; C11-C12-O13-H37 173°; C12-C14-S15-C16 -178°; C14-S15-C16-C17 -180°; S2 on C5 equatorial; S8 on C7 axial; C11 on C10 equatorial; C21 on C22 equatorial; C9 on C10 equatorial; O13 on C12 axial; S15 on C14 equatorial; C5 on C22 equatorial  0.089
4          C1-S2-C5-C6 80°; C6-C7-S8-H30 -61°; C11-C12-O13-H37 172°; C12-C14-S15-C16 -179°; C14-S15-C16-C17 44°; S2 on C5 equatorial; S8 on C7 axial; C11 on C10 equatorial; C21 on C22 equatorial; C9 on C10 equatorial; O13 on C12 axial; S15 on C14 equatorial; C5 on C22 equatorial     0.112
5          C1-S2-C5-C6 -170°; C6-C7-S8-H30 66°; C11-C12-O13-H37 163°; C12-C14-S15-C16 -69°; C14-S15-C16-C17 88°                                                                                                                                                                             0.205